Calculated positions (Å) and forces (eV/Å, ±0.009), one bond to hydrogen stretched or pressed. Atoms in the order of the SMILES, hydrogens last

molecule	bond	relaxed length (Å)	length (Å)	force on H, away from its neighbour (eV/Å)	energy above the relaxed shape (eV)
CCC(OC)(OC)c1ccncc1	C5–H21	1.091	1.004	3.670	0.147
O=C(O)[C@@H](NC1CC1)[C@@H]1CO1	C8–H18	1.079	1.402	-4.813	1.050
C=C(C#CC)CO/C=C/S(C)(=O)=O	C6–H19	1.088	1.415	-4.457	0.991
CC#CCSC(=O)CC(C)=O	C4–H16	1.087	1.001	3.739	0.149
C[SiH2][S@@](C)=O	C1–H8	1.089	1.001	3.757	0.151
CC(C)OC(=O)Cc1ccc([N+](=O)[O-])cc1	C3–H22	1.089	1.001	3.760	0.151
C[Si](C)(C)/C=C/[C@@H](O)S(C)(=O)=O	C10–H28	1.086	1.413	-4.661	1.022

CCC(OC)(OC)c1ccncc1

atom	x (Å)	y (Å)	z (Å)	Fx (eV/Å)	Fy (eV/Å)	Fz (eV/Å)
C1	0.974	-2.176	0.929	0.002	-0.017	-0.004
C2	1.534	-0.821	0.529	0.016	0.015	-0.009
C3	0.562	0.014	-0.302	-0.019	-0.017	-0.028
O4	0.127	-0.654	-1.462	-0.104	0.073	0.074
C5	1.162	-1.073	-2.334	-1.628	2.712	-1.346
O6	1.276	1.186	-0.625	0.008	0.010	0.006
C7	0.556	2.117	-1.421	-0.008	0.004	0.039
C8	-0.689	0.341	0.495	0.010	0.000	-0.004
C9	-1.932	-0.200	0.200	-0.020	-0.004	-0.002
C10	-3.018	0.142	1.000	-0.007	0.004	0.028
N11	-2.946	0.963	2.049	0.028	-0.005	-0.017
C12	-1.742	1.478	2.322	-0.050	-0.009	-0.008
C13	-0.599	1.202	1.586	0.037	0.004	-0.002
H14	1.721	-2.747	1.477	-0.008	0.000	0.004
H15	0.096	-2.069	1.565	0.000	0.003	-0.003
H16	0.679	-2.754	0.054	0.001	0.004	0.004
H17	2.453	-0.929	-0.048	-0.002	-0.001	0.003
H18	1.791	-0.234	1.411	0.001	-0.012	-0.007
H19	0.677	-1.359	-3.263	-0.023	0.066	-0.037
H20	1.869	-0.267	-2.526	-0.029	0.061	-0.045
H21	1.656	-1.866	-1.966	1.789	-2.890	1.385
H22	1.234	2.945	-1.602	0.002	0.000	-0.002
H23	-0.331	2.481	-0.900	0.009	0.001	-0.015
H24	0.253	1.675	-2.369	-0.004	-0.011	-0.019
H25	-2.053	-0.869	-0.638	0.000	0.003	0.004
H26	-3.998	-0.267	0.786	0.010	0.002	-0.001
H27	-1.696	2.146	3.172	0.011	0.009	0.009
H28	0.344	1.662	1.847	-0.020	-0.005	-0.006

O=C(O)[C@@H](NC1CC1)[C@@H]1CO1

atom	x (Å)	y (Å)	z (Å)	Fx (eV/Å)	Fy (eV/Å)	Fz (eV/Å)
O1	2.729	-1.151	0.705	0.024	-0.003	-0.003
C2	1.566	-0.862	0.737	-0.019	-0.003	-0.024
O3	0.666	-1.513	1.479	0.000	0.049	0.066
C4	0.988	0.343	-0.009	0.012	0.001	0.018
N5	-0.460	0.242	-0.120	-0.021	0.056	-0.009
C6	-0.887	-0.360	-1.360	0.085	-0.111	0.226
C7	-2.235	-1.006	-1.390	0.017	-0.123	0.169
C8	-0.991	-1.854	-1.432	0.878	-2.110	3.488
C9	1.392	1.566	0.792	-0.039	0.011	0.019
C10	0.613	2.034	1.935	0.022	-0.001	-0.023
O11	0.549	2.707	0.665	0.005	0.000	-0.006
H12	-0.186	-1.080	1.265	0.024	-0.019	-0.005
H13	1.480	0.390	-0.984	0.003	-0.005	-0.009
H14	-0.846	1.178	-0.052	0.002	0.006	-0.001
H15	-0.563	0.144	-2.264	0.052	-0.015	-0.025
H16	-2.792	-0.998	-0.465	-0.002	0.027	-0.022
H17	-2.823	-0.911	-2.288	-0.026	-0.030	-0.041
H18	-0.663	-2.588	-0.283	-1.099	2.454	-3.993
H19	-0.730	-2.326	-2.367	0.079	-0.177	0.165
H20	2.453	1.776	0.770	0.012	-0.001	-0.002
H21	1.107	2.592	2.718	-0.001	0.003	0.005
H22	-0.292	1.511	2.215	-0.011	-0.007	0.004

C=C(C#CC)CO/C=C/S(C)(=O)=O

atom	x (Å)	y (Å)	z (Å)	Fx (eV/Å)	Fy (eV/Å)	Fz (eV/Å)
C1	1.165	1.748	0.648	0.007	-0.012	0.012
C2	-0.022	1.687	0.035	-0.074	0.202	-0.326
C3	-1.252	2.005	0.690	0.043	-0.025	-0.038
C4	-2.331	2.250	1.178	-0.041	0.009	0.036
C5	-3.614	2.551	1.803	0.018	0.028	-0.010
C6	-0.182	1.301	-1.416	-0.642	2.934	-1.868
O7	1.005	0.786	-2.002	-0.200	0.338	0.004
C8	1.300	-0.497	-1.753	-0.047	-0.028	0.006
C9	0.651	-1.338	-0.940	0.011	-0.041	0.000
S10	1.178	-2.995	-0.880	0.001	-0.022	-0.007
C11	1.868	-3.158	0.738	0.011	-0.025	-0.015
O12	2.241	-3.173	-1.828	-0.018	0.012	0.015
O13	0.014	-3.829	-0.932	0.007	0.006	-0.001
H14	1.234	2.046	1.683	-0.004	-0.029	-0.012
H15	2.072	1.501	0.118	0.014	0.014	-0.014
H16	-4.343	2.857	1.056	-0.001	-0.002	-0.005
H17	-4.001	1.677	2.320	-0.012	-0.021	0.011
H18	-3.507	3.357	2.526	0.000	-0.004	-0.004
H19	-0.513	2.447	-2.177	1.002	-3.625	2.393
H20	-0.993	0.577	-1.524	-0.057	0.248	-0.195
H21	2.161	-0.831	-2.315	0.009	0.005	-0.012
H22	-0.208	-1.092	-0.336	-0.018	0.008	0.016
H23	2.736	-2.512	0.820	0.012	0.012	0.004
H24	2.152	-4.203	0.840	-0.005	0.016	-0.004
H25	1.110	-2.900	1.472	-0.014	0.004	0.015

CC#CCSC(=O)CC(C)=O

atom	x (Å)	y (Å)	z (Å)	Fx (eV/Å)	Fy (eV/Å)	Fz (eV/Å)
C1	3.609	-0.191	3.930	-0.009	0.031	0.005
C2	2.485	0.114	3.050	0.023	-0.011	0.022
C3	1.556	0.371	2.327	0.048	-0.001	-0.027
C4	0.443	0.660	1.436	3.020	-0.548	-1.837
S5	0.163	-0.771	0.352	0.011	-0.034	-0.031
C6	-1.216	-0.140	-0.539	0.001	-0.005	0.000
O7	-1.700	0.949	-0.334	0.003	0.015	0.007
C8	-1.722	-1.085	-1.612	0.027	-0.011	0.012
C9	-1.382	-0.525	-2.992	-0.012	0.020	-0.016
C10	-2.229	0.617	-3.480	0.010	-0.013	0.028
O11	-0.472	-0.995	-3.632	0.000	-0.006	0.002
H12	4.436	0.493	3.747	-0.009	-0.008	0.001
H13	3.961	-1.206	3.760	0.008	-0.018	-0.003
H14	3.316	-0.101	4.974	0.001	-0.001	-0.005
H15	0.646	1.524	0.806	0.065	-0.028	-0.026
H16	-0.403	0.835	1.941	-3.166	0.615	1.893
H17	-2.803	-1.154	-1.493	-0.018	0.002	0.001
H18	-1.264	-2.066	-1.516	-0.001	0.001	-0.004
H19	-2.299	1.382	-2.708	-0.004	-0.004	-0.007
H20	-1.811	1.021	-4.396	0.005	0.008	-0.015
H21	-3.240	0.253	-3.666	-0.002	-0.002	0.002

C[SiH2][S@@](C)=O

atom	x (Å)	y (Å)	z (Å)	Fx (eV/Å)	Fy (eV/Å)	Fz (eV/Å)
C1	-1.577	-0.712	-1.503	-1.013	3.260	1.001
Si2	-0.129	0.251	-0.868	-0.016	0.061	0.014
S3	0.471	-0.762	0.991	-0.011	-0.009	-0.003
C4	1.603	0.516	1.578	0.028	-0.017	-0.001
O5	-0.771	-0.697	1.837	0.003	-0.001	0.001
H6	-2.318	-0.798	-0.709	-0.005	0.070	0.007
H7	-2.034	-0.217	-2.357	-0.015	0.075	0.021
H8	-1.299	-1.633	-1.780	1.046	-3.454	-1.043
H9	1.031	0.249	-1.785	-0.005	-0.001	0.000
H10	-0.474	1.632	-0.480	0.009	-0.008	-0.001
H11	2.438	0.594	0.882	-0.006	0.004	-0.002
H12	1.963	0.194	2.552	-0.003	0.004	0.010
H13	1.073	1.461	1.667	-0.011	0.015	-0.004

CC(C)OC(=O)Cc1ccc([N+](=O)[O-])cc1

atom	x (Å)	y (Å)	z (Å)	Fx (eV/Å)	Fy (eV/Å)	Fz (eV/Å)
C1	-2.359	1.518	0.598	-0.002	0.036	0.003
C2	-1.381	2.613	0.232	0.107	-0.044	0.026
C3	-1.146	3.597	1.353	3.020	-1.645	-0.800
O4	-0.085	2.020	-0.050	-0.014	-0.011	-0.018
C5	0.060	1.466	-1.259	0.008	-0.012	0.005
O6	-0.773	1.483	-2.129	-0.008	0.005	-0.009
C7	1.394	0.762	-1.372	0.020	-0.002	-0.005
C8	1.263	-0.636	-0.822	-0.025	-0.012	-0.016
C9	1.695	-0.935	0.469	0.012	0.018	0.016
C10	1.546	-2.214	0.988	-0.004	-0.011	-0.020
C11	0.953	-3.183	0.194	0.014	0.008	0.016
N12	0.798	-4.539	0.733	-0.032	-0.003	-0.032
O13	0.257	-5.373	0.021	0.012	0.009	0.008
O14	1.217	-4.752	1.861	0.008	-0.006	0.021
C15	0.504	-2.916	-1.090	-0.005	-0.019	-0.002
C16	0.663	-1.634	-1.593	0.016	0.024	0.013
H17	-3.330	1.955	0.827	-0.009	-0.004	0.001
H18	-2.483	0.819	-0.225	-0.003	-0.010	-0.015
H19	-2.006	0.981	1.477	0.007	-0.011	0.016
H20	-1.708	3.123	-0.672	-0.011	0.013	-0.025
H21	-0.412	4.346	1.063	0.061	-0.038	-0.012
H22	-2.004	4.061	1.579	-3.221	1.741	0.857
H23	-0.787	3.081	2.242	0.060	-0.023	-0.028
H24	1.662	0.732	-2.425	-0.004	0.005	0.002
H25	2.148	1.316	-0.817	-0.003	0.003	0.000
H26	2.150	-0.162	1.072	-0.006	-0.012	-0.009
H27	1.880	-2.468	1.981	0.002	0.001	0.008
H28	0.047	-3.702	-1.670	0.001	0.005	0.001
H29	0.316	-1.399	-2.590	-0.002	-0.001	-0.002

C[Si](C)(C)/C=C/[C@@H](O)S(C)(=O)=O

atom	x (Å)	y (Å)	z (Å)	Fx (eV/Å)	Fy (eV/Å)	Fz (eV/Å)
C1	-2.651	0.154	1.187	0.026	0.019	-0.016
Si2	-1.067	1.014	1.669	-0.020	0.004	0.009
C3	-0.420	0.326	3.279	-0.020	-0.005	-0.009
C4	-1.351	2.853	1.845	-0.036	-0.023	-0.003
C5	0.216	0.731	0.343	0.034	0.026	0.014
C6	-0.003	-0.001	-0.754	-0.001	-0.028	-0.016
C7	1.034	-0.246	-1.813	0.050	0.061	-0.055
O8	2.299	0.285	-1.560	-0.004	-0.021	0.030
S9	1.205	-2.040	-2.022	0.041	-0.405	-0.058
C10	2.191	-2.183	-3.479	0.803	-3.808	-0.295
O11	-0.090	-2.599	-2.284	0.001	0.056	0.018
O12	1.986	-2.499	-0.907	-0.003	0.047	0.050
H13	-3.042	0.531	0.241	0.002	0.000	0.004
H14	-3.413	0.319	1.949	-0.017	-0.002	0.015
H15	-2.506	-0.922	1.089	0.001	-0.012	-0.004
H16	-1.137	0.488	4.087	0.002	0.003	-0.002
H17	0.516	0.806	3.565	0.018	0.006	0.006
H18	-0.238	-0.746	3.201	0.004	-0.005	-0.001
H19	-2.077	3.058	2.634	0.014	0.001	-0.009
H20	-1.732	3.284	0.918	0.003	-0.003	0.004
H21	-0.426	3.370	2.100	0.019	0.016	0.006
H22	1.200	1.185	0.446	-0.018	-0.014	-0.001
H23	-0.958	-0.478	-0.939	-0.013	-0.006	-0.002
H24	0.701	0.139	-2.779	-0.009	0.006	0.004
H25	2.631	-0.150	-0.764	-0.005	0.011	-0.024
H26	1.614	-1.837	-4.331	0.016	-0.232	-0.096
H27	3.098	-1.601	-3.345	0.126	-0.218	-0.022
H28	2.492	-3.558	-3.608	-1.013	4.527	0.454